## Conformers (computed, gas phase, atoms numbered as in the SMILES, hydrogens last, machine-learned potential, ±0.1 kcal/mol)

### O=C(/C=C/Cl)Cc1ccncc1

conformer: shape | relative energy (kcal/mol)
1: O1-C2-C3-C4 2°; O1-C2-C6-C7 115°; C2-C6-C7-C8 -64° | 0.00
2: O1-C2-C3-C4 176°; O1-C2-C6-C7 -100°; C2-C6-C7-C8 49° | 0.22
3: O1-C2-C3-C4 -1°; O1-C2-C6-C7 3°; C2-C6-C7-C8 104° | 0.71

### O=C(/C=C\Cl)Cc1ccncc1

1: O1-C2-C3-C4 -172°; O1-C2-C6-C7 -103°; C2-C6-C7-C8 41° | 0.00
2: O1-C2-C3-C4 166°; O1-C2-C6-C7 104°; C2-C6-C7-C8 -45° | 0.02
3: O1-C2-C3-C4 173°; O1-C2-C6-C7 6°; C2-C6-C7-C8 97° | 0.31

### O=C(CCF)CCCO

1: O1-C2-C3-C4 5°; C2-C3-C4-F5 179°; O1-C2-C6-C7 13°; C2-C6-C7-C8 81°; C6-C7-C8-O9 -49°; hydrogen bond O9-H···O1 2.24 Å | 0.00
2: O1-C2-C3-C4 62°; C2-C3-C4-F5 65°; O1-C2-C6-C7 1°; C2-C6-C7-C8 84°; C6-C7-C8-O9 -50°; hydrogen bond O9-H···O1 2.12 Å | 0.04
3: O1-C2-C3-C4 -35°; C2-C3-C4-F5 -70°; O1-C2-C6-C7 -9°; C2-C6-C7-C8 -72°; C6-C7-C8-O9 -60° | 0.98
4: O1-C2-C3-C4 6°; C2-C3-C4-F5 180°; O1-C2-C6-C7 14°; C2-C6-C7-C8 71°; C6-C7-C8-O9 58° | 1.02
5: O1-C2-C3-C4 -9°; C2-C3-C4-F5 179°; O1-C2-C6-C7 94°; C2-C6-C7-C8 -68°; C6-C7-C8-O9 70°; hydrogen bond O9-H···O1 2.11 Å | 1.10

### C[C@@H](c1cncs1)[C@@]12CO[C@H]1SC2

1: C1-C2-C3-C4 -120°; C1-C2-C8-C9 -41° | 0.00
2: C1-C2-C3-C4 -134°; C1-C2-C8-C9 85° | 3.09
3: C1-C2-C3-C4 -114°; C1-C2-C8-C9 167° | 5.75
4: C1-C2-C3-C4 49°; C1-C2-C8-C9 164° | 7.09

### C#C[C@@H](CO)[C@@]12C[C@H](NC(C)=O)C[C@@]1([N+](=O)[O-])CCN2

1: C2-C3-C4-O5 -178°; C3-C4-O5-H25 -179°; C2-C3-C6-C7 -68°; C7-C8-N9-C10 130°; C8-N9-C10-C11 177°; hydrogen bond N9-H···O16 2.27 Å; hydrogen bond N20-H···O5 2.10 Å | 0.00
2: C2-C3-C4-O5 -64°; C3-C4-O5-H25 61°; C2-C3-C6-C7 -57°; C7-C8-N9-C10 128°; C8-N9-C10-C11 179°; hydrogen bond N9-H···O16 2.22 Å | 0.19
3: C2-C3-C4-O5 -57°; C3-C4-O5-H25 58°; C2-C3-C6-C7 82°; C7-C8-N9-C10 118°; C8-N9-C10-C11 -180°; hydrogen bond N9-H···O17 2.15 Å | 1.55
4: C2-C3-C4-O5 -67°; C3-C4-O5-H25 176°; C2-C3-C6-C7 -46°; C7-C8-N9-C10 70°; C8-N9-C10-C11 179°; hydrogen bond N20-H···O17 2.07 Å | 3.01

### C#C[C@@H](CO)[C@]12C[C@@H](NC(C)=O)C[C@@]1([N+](=O)[O-])CCN2

1: C2-C3-C4-O5 -56°; C3-C4-O5-H25 56°; C2-C3-C6-C7 -177°; C7-C8-N9-C10 -171°; C8-N9-C10-C11 -179°; hydrogen bond N9-H···N20 2.28 Å | 0.00
2: C2-C3-C4-O5 63°; C3-C4-O5-H25 -48°; C2-C3-C6-C7 65°; C7-C8-N9-C10 59°; C8-N9-C10-C11 179°; hydrogen bond N20-H···O12 1.99 Å | 0.59
3: C2-C3-C4-O5 -62°; C3-C4-O5-H25 62°; C2-C3-C6-C7 -86°; C7-C8-N9-C10 -115°; C8-N9-C10-C11 177° | 2.31
4: C2-C3-C4-O5 -60°; C3-C4-O5-H25 176°; C2-C3-C6-C7 180°; C7-C8-N9-C10 -172°; C8-N9-C10-C11 -177°; hydrogen bond N9-H···N20 2.30 Å | 2.51
5: C2-C3-C4-O5 -158°; C3-C4-O5-H25 -155°; C2-C3-C6-C7 -49°; C7-C8-N9-C10 61°; C8-N9-C10-C11 -179°; hydrogen bond N20-H···O12 2.00 Å | 3.31